## Conformers (computed, isolated molecules, atoms numbered as in the SMILES, hydrogens last, machine-learned potential, ±0.1 kcal/mol)

### CC[C@H]1[C@H](CO)C[C@H](Br)N[C@@]2(NC(F)F)CCC[C@H]12

conformer	shape	ΔE (kcal/mol)
1	C1-C2-C3-C4 -62°; C3-C4-C5-O6 175°; C4-C5-O6-H29 177°; N10-C11-N12-C13 73°; C11-N12-C13-F14 79°	0.00
2	C1-C2-C3-C4 -63°; C3-C4-C5-O6 -59°; C4-C5-O6-H29 -175°; N10-C11-N12-C13 66°; C11-N12-C13-F14 -154°	0.69
3	C1-C2-C3-C4 -63°; C3-C4-C5-O6 -63°; C4-C5-O6-H29 73°; N10-C11-N12-C13 67°; C11-N12-C13-F14 -154°	1.44
4	C1-C2-C3-C4 95°; C3-C4-C5-O6 -70°; C4-C5-O6-H29 63°; N10-C11-N12-C13 74°; C11-N12-C13-F14 80°	2.76
5	C1-C2-C3-C4 -59°; C3-C4-C5-O6 179°; C4-C5-O6-H29 -73°; N10-C11-N12-C13 71°; C11-N12-C13-F14 -178°	8.47

### CC[C@H]1[C@H](CO)C[C@@H](Br)N[C@]2(NC(F)F)CCC[C@H]12

conformer	shape	ΔE (kcal/mol)
1	C1-C2-C3-C4 -74°; C3-C4-C5-O6 169°; C4-C5-O6-H29 70°; N10-C11-N12-C13 -70°; C11-N12-C13-F14 -79°	0.00
2	C1-C2-C3-C4 61°; C3-C4-C5-O6 -50°; C4-C5-O6-H29 -16°; N10-C11-N12-C13 -71°; C11-N12-C13-F14 -78°; hydrogen bond O6-H···N10 2.04 Å	1.05
3	C1-C2-C3-C4 52°; C3-C4-C5-O6 -67°; C4-C5-O6-H29 28°; N10-C11-N12-C13 175°; C11-N12-C13-F14 57°; hydrogen bond O6-H···N10 2.29 Å	4.66
4	C1-C2-C3-C4 61°; C3-C4-C5-O6 179°; C4-C5-O6-H29 -66°; N10-C11-N12-C13 -86°; C11-N12-C13-F14 174°	5.11
5	C1-C2-C3-C4 136°; C3-C4-C5-O6 60°; C4-C5-O6-H29 -75°; N10-C11-N12-C13 -85°; C11-N12-C13-F14 177°	8.11